Geometry and vibrations of CC(C)c1cccc(CS[C@H]2CCCCC[C@H](C(C)C)S2)c1, C20H32S2 (computed, gas phase, Å, at the energy minimum)

54
C20H32S2
H -1.4882 2.3996 -4.1749
C 0.1380 2.1552 -1.7818
C 0.4628 1.0940 -0.7245
H 4.0116 1.6140 1.7649
H 3.5114 2.9634 3.7762
H 0.2871 -0.4268 2.2152
H 0.8225 2.5674 -3.7759
H -1.7450 -0.5989 5.4917
H 0.5098 -4.4709 -2.8849
H 1.0138 0.9079 -3.3214
H -0.6451 1.5997 5.2551
C 2.8025 2.2235 3.4314
H -0.7143 1.0691 -5.0026
C -0.9719 1.4497 -4.0104
H -1.7116 2.3058 3.1248
H -0.8871 2.4902 -1.6109
H -2.4037 -1.5278 -2.8780
H 0.3606 1.5588 0.2587
C 2.1792 0.4962 1.8708
C -1.8090 1.2836 3.4895
H 0.5384 -0.8204 -2.5340
H -0.6676 -3.5432 -3.8050
H -2.2732 0.8959 -2.3818
H -0.8306 -1.2292 4.1236
H -1.2042 -1.3445 -4.1421
C 2.4504 -0.3128 0.6380
S 2.2084 0.6219 -0.9007
S -0.6739 -0.3172 -0.5873
H -2.2335 -3.4119 -1.7917
H -1.8473 0.6199 2.6240
C -0.4096 -1.2052 -2.1595
C -1.9697 0.5007 -3.3528
H -1.6184 -2.8461 -0.2347
H 1.8124 -1.1951 0.6056
H 0.9970 -2.9674 -3.6706
H 1.3813 2.6478 4.9862
C 0.6782 1.0919 3.6923
H 0.7880 3.0035 -1.5582
C 0.9889 0.3194 2.5694
C 1.6015 2.0423 4.1161
C 0.3248 1.7493 -3.2529
C -0.8086 -0.5073 4.9408
C 3.0887 1.4610 2.3094
H -1.0889 -4.3940 -0.8893
H 0.0112 -0.7762 5.6057
C 0.1862 -3.4599 -3.1323
C -0.6421 0.9131 4.4047
H 0.6820 -2.7349 -1.1892
C -0.1798 -2.6980 -1.8615
C -1.3511 -3.3694 -1.1530
H -2.7567 1.1964 4.0215
H 3.4918 -0.6310 0.5926
C -1.5271 -0.9478 -3.1751
H -2.8702 0.4943 -3.9713

Vibrational wavenumbers, cm⁻¹: 15, 26, 31, 43, 57, 67, 80, 99, 119, 127, 158, 173, 195, 218, 224, 236, 237, 240, 255, 264, 266, 295, 304, 319, 329, 335, 352, 361, 364, 418, 422, 460, 468, 500, 522, 543, 556, 566, 630, 642, 688, 714, 721, 730, 740, 780, 795, 814, 847, 865, 867, 886, 897, 921, 928, 930, 934, 949, 959, 973, 974, 980, 985, 992, 1016, 1021, 1036, 1089, 1090, 1099, 1107, 1123, 1137, 1140, 1152, 1164, 1174, 1182, 1189, 1206, 1211, 1218, 1223, 1253, 1259, 1268, 1277, 1284, 1301, 1314, 1324, 1330, 1347, 1350, 1356, 1367, 1375, 1382, 1392, 1398, 1400, 1402, 1406, 1413, 1421, 1423, 1459, 1479, 1479, 1483, 1491, 1493, 1493, 1497, 1499, 1504, 1509, 1513, 1514, 1515, 1516, 1528, 1636, 1653, 3014, 3021, 3026, 3027, 3030, 3032, 3032, 3033, 3034, 3035, 3047, 3052, 3054, 3057, 3065, 3078, 3082, 3083, 3100, 3102, 3106, 3106, 3108, 3110, 3111, 3112, 3115, 3116, 3164, 3169, 3176, 3196
Zero-point energy: 1261 kJ/mol
Entropy at 298.15 K (vibrations below 60 cm^-1 counted as 60): 681.0 J/(mol K)
Rotational constants (GHz): 0.352, 0.148, 0.136